Deprotonation enthalpies, calculated (gas phase, 298.15 K, ±2 kJ/mol):

NC(=O)CSCC(=O)O:

| ion formed | atom | deprotonation enthalpy (kJ/mol) |
| --- | --- | --- |
| NC(=O)CSCC(=O)[O-] | O | 1362 |
| [NH-]C(=O)CSCC(=O)O | N | 1422 |
| NC(=O)CS[CH-]C(=O)O | C | 1429 |
| NC(=O)[CH-]SCC(=O)O | C | 1432 |

N#Cc1cc(CO)ccn1:

| ion formed | atom | deprotonation enthalpy (kJ/mol) |
| --- | --- | --- |
| N#Cc1cc(C[O-])ccn1 | O | 1479 |

O=C(NC1CNC2CCC2C1)C1CCCCCCC1:

| ion formed | atom | deprotonation enthalpy (kJ/mol) |
| --- | --- | --- |
| O=C([N-]C1CNC2CCC2C1)C1CCCCCCC1 | N | 1483 |
| O=C(NC1CNC2CCC2C1)[C-]1CCCCCCC1 | C | 1564 |
| O=C(NC1C[N-]C2CCC2C1)C1CCCCCCC1 | N | 1570 |